Electron affinities of radicals (computed, gas phase, 298.15 K, from a machine-learned potential, ±2 kJ/mol)

radical	anion	electron affinity (kJ/mol)
CC[CH]C(=O)c1cccc(SC)c1	CC[CH-]C(=O)c1cccc(SC)c1	201
[O]C(=CC1CC1)CC1CCC1	[O-]C(=CC1CC1)CC1CCC1	164